Calculated positions (Å), relaxed molecules. Atoms in the order of the SMILES, hydrogens last

**[N-]=[N+]=NCCBr**

atom  x (Å)   y (Å)   z (Å)
N1    1.175   -2.455  -1.114
N2    0.588   -1.486  -1.188
N3    -0.022  -0.434  -1.404
C4    -0.692  0.119   -0.213
C5    0.317   0.799   0.687
Br6   -0.590  1.566   2.221
H7    -1.229  -0.660  0.332
H8    -1.415  0.840   -0.582
H9    0.820   1.614   0.177
H10   1.048   0.099   1.081

Angles: N1–N2–N3 174°, N2–N3–C4 114°, N3–C4–C5 110°, C4–C5–Br6 110°

**[SiH3]C1=CCC[C@@H]1C1CC1**

atom  x (Å)   y (Å)   z (Å)
Si1   0.011   1.474   -2.113
C2    -0.429  -0.051  -1.161
C3    -1.283  -0.997  -1.582
C4    -1.403  -2.146  -0.615
C5    -0.779  -1.568  0.663
C6    0.162   -0.445  0.186
C7    0.287   0.695   1.160
C8    1.296   0.614   2.267
C9    1.507   1.572   1.125
H10   1.469   1.544   -2.349
H11   -0.387  2.697   -1.387
H12   -0.688  1.440   -3.414
H13   -1.807  -0.971  -2.529
H14   -2.430  -2.479  -0.475
H15   -0.837  -3.005  -0.987
H16   -0.269  -2.312  1.272
H17   -1.564  -1.118  1.275
H18   1.171   -0.845  0.016
H19   -0.648  1.189   1.395
H20   1.921   -0.268  2.301
H21   1.038   1.025   3.231
H22   2.274   1.328   0.403
H23   1.385   2.626   1.319

Angles: Si1–C2–C3 125°, Si1–C2–C6 125°, C3–C2–C6 110°, C2–C3–C4 113°, C3–C4–C5 102°, C4–C5–C6 105°, C2–C6–C5 103°, C2–C6–C7 114°, C5–C6–C7 114°, C6–C7–C8 120°, C6–C7–C9 120°, C8–C7–C9 60°, C7–C8–C9 60°, C7–C9–C8 60°

**C[S@@](=O)CO[SiH2]C(F)(F)F**

atom  x (Å)   y (Å)   z (Å)
C1    -2.017  0.352   -0.892
S2    -1.616  0.319   0.853
O3    -0.668  -0.827  1.063
C4    -0.411  1.691   0.844
O5    0.744   1.239   0.236
Si6   1.585   -0.154  0.584
C7    1.328   -1.676  -0.592
F8    2.491   -1.974  -1.214
F9    0.941   -2.800  0.024
F10   0.433   -1.441  -1.579
H11   -2.696  1.185   -1.065
H12   -1.105  0.444   -1.476
H13   -2.513  -0.589  -1.116
H14   -0.253  1.951   1.892
H15   -0.824  2.540   0.300
H16   1.658   -0.540  1.996
H17   2.924   0.277   0.142

Angles: C1–S2–O3 107°, C1–S2–C4 97°, O3–S2–C4 99°, S2–C4–O5 108°, C4–O5–Si6 127°, O5–Si6–C7 118°, Si6–C7–F8 110°, Si6–C7–F9 115°, Si6–C7–F10 113°, F8–C7–F9 106°, F8–C7–F10 106°, F9–C7–F10 107°

**COC[C@@H]1NC(=O)[C@H]1CCl**

atom  x (Å)   y (Å)   z (Å)
C1    2.685   1.376   1.426
O2    1.378   1.404   0.895
C3    1.045   0.185   0.272
C4    -0.372  0.295   -0.215
N5    -1.371  0.406   0.851
C6    -2.020  -0.757  0.556
O7    -2.973  -1.319  1.025
C8    -1.055  -1.031  -0.621
C9    -1.717  -1.066  -1.972
Cl10  -0.481  -1.085  -3.265
H11   2.870   2.344   1.882
H12   2.783   0.594   2.184
H13   3.424   1.199   0.640
H14   1.131   -0.644  0.986
H15   1.713   -0.016  -0.575
H16   -0.459  1.085   -0.962
H17   -1.493  1.082   1.586
H18   -0.435  -1.912  -0.464
H19   -2.331  -0.184  -2.136
H20   -2.323  -1.958  -2.092

Angles: C1–O2–C3 112°, O2–C3–C4 108°, C3–C4–N5 114°, C3–C4–C8 116°, N5–C4–C8 87°, C4–N5–C6 96°, N5–C6–O7 134°, N5–C6–C8 91°, O7–C6–C8 135°, C4–C8–C6 86°, C4–C8–C9 117°, C6–C8–C9 114°, C8–C9–Cl10 110°